## Bond dissociation enthalpy by substituent (calculated, isolated molecules, 298.15 K, from a machine-learned potential, ±0.5 kcal/mol)

substituent	molecule	product	bond dissociation enthalpy (kcal/mol)
methyl	CCCc1cccc(Br)c1	CCCc1c[c]cc(Br)c1 + [H]	112.6
tert-butyl	CC(C)(C)CCc1cccc(Br)c1	CC(C)(C)CCc1c[c]cc(Br)c1 + [H]	112.6
hydroxy	OCCc1cccc(Br)c1	OCCc1c[c]cc(Br)c1 + [H]	112.8
ethynyl	C#CCCc1cccc(Br)c1	C#CCCc1c[c]cc(Br)c1 + [H]	112.7
fluoro	FCCc1cccc(Br)c1	FCCc1c[c]cc(Br)c1 + [H]	112.8
cyclopropyl	Brc1cccc(CCC2CC2)c1	Brc1c[c]cc(CCC2CC2)c1 + [H]	112.6
methoxycarbonyl	COC(=O)CCc1cccc(Br)c1	COC(=O)CCc1c[c]cc(Br)c1 + [H]	112.6
formyl	O=CCCc1cccc(Br)c1	O=CCCc1c[c]cc(Br)c1 + [H]	112.7
chloro	ClCCc1cccc(Br)c1	ClCCc1c[c]cc(Br)c1 + [H]	112.9
phenyl	Brc1cccc(CCc2ccccc2)c1	Brc1c[c]cc(CCc2ccccc2)c1 + [H]	112.6
acetamido	CC(=O)NCCc1cccc(Br)c1	CC(=O)NCCc1c[c]cc(Br)c1 + [H]	112.7
trifluoromethyl	FC(F)(F)CCc1cccc(Br)c1	FC(F)(F)CCc1c[c]cc(Br)c1 + [H]	112.9
dimethylamino	CN(C)CCc1cccc(Br)c1	CN(C)CCc1c[c]cc(Br)c1 + [H]	112.6
carbamoyl	NC(=O)CCc1cccc(Br)c1	NC(=O)CCc1c[c]cc(Br)c1 + [H]	112.6
nitro	O=[N+]([O-])CCc1cccc(Br)c1	O=[N+]([O-])CCc1c[c]cc(Br)c1 + [H]	113.0
benzyl	Brc1cccc(CCCc2ccccc2)c1	Brc1c[c]cc(CCCc2ccccc2)c1 + [H]	112.5
amino	NCCc1cccc(Br)c1	NCCc1c[c]cc(Br)c1 + [H]	112.6
hydroxymethyl	OCCCc1cccc(Br)c1	OCCCc1c[c]cc(Br)c1 + [H]	112.5
acetyl	CC(=O)CCc1cccc(Br)c1	CC(=O)CCc1c[c]cc(Br)c1 + [H]	112.6
isopropyl	CC(C)CCc1cccc(Br)c1	CC(C)CCc1c[c]cc(Br)c1 + [H]	112.6
carboxy	O=C(O)CCc1cccc(Br)c1	O=C(O)CCc1c[c]cc(Br)c1 + [H]	112.7
ethyl	CCCCc1cccc(Br)c1	CCCCc1c[c]cc(Br)c1 + [H]	112.6
mercapto	SCCc1cccc(Br)c1	SCCc1c[c]cc(Br)c1 + [H]	112.8
vinyl	C=CCCc1cccc(Br)c1	C=CCCc1c[c]cc(Br)c1 + [H]	112.6
aminomethyl	NCCCc1cccc(Br)c1	NCCCc1c[c]cc(Br)c1 + [H]	112.5
bromo	BrCCc1cccc(Br)c1	BrCCc1c[c]cc(Br)c1 + [H]	112.9
H	CCc1cccc(Br)c1	CCc1c[c]cc(Br)c1 + [H]	112.6
methylthio	CSCCc1cccc(Br)c1	CSCCc1c[c]cc(Br)c1 + [H]	112.7
methoxy	COCCc1cccc(Br)c1	COCCc1c[c]cc(Br)c1 + [H]	112.6
acetoxy	CC(=O)OCCc1cccc(Br)c1	CC(=O)OCCc1c[c]cc(Br)c1 + [H]	112.8
methylsulfonyl	CS(=O)(=O)CCc1cccc(Br)c1	CS(=O)(=O)CCc1c[c]cc(Br)c1 + [H]	113.0
cyano	N#CCCc1cccc(Br)c1	N#CCCc1c[c]cc(Br)c1 + [H]	113.0